# Conformers (calculated, isolated molecules, atoms numbered as in the SMILES, hydrogens last, ±0.1 kcal/mol)

## CC#C/C(Cc1ccc(OC)cc1)=N/C

conformer: shape | ΔE (kcal/mol)
1: C3-C4-C5-C6 104°; C4-C5-C6-C7 -54°; C8-C9-O10-C11 180° | 0.00
2: C3-C4-C5-C6 106°; C4-C5-C6-C7 -51°; C8-C9-O10-C11 180° | 0.00
3: C3-C4-C5-C6 98°; C4-C5-C6-C7 117°; C8-C9-O10-C11 -1° | 0.01
4: C3-C4-C5-C6 104°; C4-C5-C6-C7 -56°; C8-C9-O10-C11 0° | 0.04
5: C3-C4-C5-C6 104°; C4-C5-C6-C7 -56°; C8-C9-O10-C11 0° | 0.06

## CC#C/C(Cc1ccc(OC)cc1)=N\C

1: C3-C4-C5-C6 66°; C4-C5-C6-C7 74°; C8-C9-O10-C11 0° | 0.00
2: C3-C4-C5-C6 68°; C4-C5-C6-C7 -107°; C8-C9-O10-C11 0° | 0.01
3: C3-C4-C5-C6 63°; C4-C5-C6-C7 71°; C8-C9-O10-C11 0° | 0.02
4: C3-C4-C5-C6 66°; C4-C5-C6-C7 71°; C8-C9-O10-C11 -179° | 0.48
5: C3-C4-C5-C6 67°; C4-C5-C6-C7 -113°; C8-C9-O10-C11 180° | 0.52